Relaxed molecules: computed positions (nm); atoms in the order of the SMILES, hydrogens last

**C=C(C)C(O)(O)CC(=O)OC**

{"atoms": ["C", "C", "C", "C", "O", "O", "C", "C", "O", "O", "C", "H", "H", "H", "H", "H", "H", "H", "H", "H", "H", "H", "H"],
 "positions": [[0.1783, -0.0955, 0.2223], [0.1569, 0.0053, 0.1376], [0.199, 0.1462, 0.1668], [0.0846, -0.0181, 0.0062], [0.0798, -0.1545, -0.0293], [0.1522, 0.0563, -0.0912], [-0.0623, 0.0233, 0.0179], [-0.1347, 0.0078, -0.1131], [-0.0878, 0.0345, -0.2215], [-0.2594, -0.0363, -0.0967], [-0.3345, -0.0499, -0.2182], [0.2281, -0.0783, 0.3167], [0.1463, -0.196, 0.1992], [0.114, 0.2146, 0.163], [0.2438, 0.1527, 0.2657], [0.2706, 0.1807, 0.0924], [0.1702, -0.1809, -0.0486], [0.0948, 0.057, -0.1693], [-0.1113, -0.0363, 0.0943], [-0.0679, 0.1283, 0.0466], [-0.2871, -0.1227, -0.2834], [-0.3408, 0.0456, -0.2694], [-0.4327, -0.0839, -0.1876]]}

**C#C/C=C\C(=C)c1ccncc1**

{"atoms": ["C", "C", "C", "C", "C", "C", "C", "C", "C", "N", "C", "C", "H", "H", "H", "H", "H", "H", "H", "H", "H"],
 "positions": [[0.1321, -0.1348, -0.2232], [0.0139, -0.1159, -0.2067], [-0.1267, -0.0971, -0.1961], [-0.1921, -0.0198, -0.1071], [-0.1368, 0.0611, 0.0016], [-0.2109, 0.1604, 0.0537], [-0.0026, 0.0325, 0.0577], [0.0935, 0.1323, 0.0702], [0.2167, 0.1008, 0.1263], [0.2493, -0.0208, 0.1706], [0.1559, -0.1157, 0.1593], [0.0306, -0.0947, 0.1038], [0.2366, -0.1498, -0.2343], [-0.186, -0.1484, -0.2707], [-0.2996, -0.0128, -0.119], [-0.1737, 0.2213, 0.1349], [-0.31, 0.1815, 0.0159], [0.0735, 0.2325, 0.0349], [0.293, 0.1769, 0.1358], [0.1832, -0.2137, 0.1961], [-0.0401, -0.1763, 0.0962]]}

C3=C4 Z: C2 and C5 on the same side

**C=CC/C=C/N(C)CCC=C**

{"atoms": ["C", "C", "C", "C", "C", "N", "C", "C", "C", "C", "C", "H", "H", "H", "H", "H", "H", "H", "H", "H", "H", "H", "H", "H", "H", "H", "H", "H"],
 "positions": [[-0.2142, -0.4236, 0.1264], [-0.1711, -0.2979, 0.1342], [-0.0293, -0.2584, 0.1639], [0.032, -0.1806, 0.0511], [0.0802, -0.0563, 0.0673], [0.1459, 0.0212, -0.0269], [0.1504, -0.0306, -0.1616], [0.1255, 0.1644, -0.0156], [-0.0124, 0.213, -0.0619], [-0.0297, 0.3592, -0.0367], [-0.0438, 0.4513, -0.1319], [-0.3171, -0.4468, 0.1033], [-0.147, -0.5068, 0.1433], [-0.2404, -0.2163, 0.1161], [-0.0266, -0.1973, 0.2546], [0.0285, -0.3489, 0.1846], [0.0363, -0.2294, -0.0454], [0.0728, -0.0088, 0.1646], [0.2063, 0.0385, -0.2243], [0.0507, -0.0453, -0.205], [0.2016, -0.1268, -0.1619], [0.1403, 0.1921, 0.089], [0.203, 0.215, -0.0735], [-0.0254, 0.1923, -0.1683], [-0.0885, 0.156, -0.008], [-0.0278, 0.3908, 0.0672], [-0.0461, 0.4237, -0.2365], [-0.0541, 0.5562, -0.1079]]}

C4=C5 E: C3 and N6 on opposite sides

**C=CO[C@H](N)/C=C/c1ccc(C)cc1**

{"atoms": ["C", "C", "O", "C", "N", "C", "C", "C", "C", "C", "C", "C", "C", "C", "H", "H", "H", "H", "H", "H", "H", "H", "H", "H", "H", "H", "H", "H", "H"],
 "positions": [[0.0106, 0.1375, 0.3609], [0.0599, 0.2449, 0.2992], [0.1554, 0.25, 0.2029], [0.2296, 0.1298, 0.1767], [0.3564, 0.1627, 0.1195], [0.1567, 0.0363, 0.0847], [0.0408, 0.0651, 0.025], [-0.0328, -0.0218, -0.0673], [-0.1657, 0.0091, -0.0975], [-0.2405, -0.0714, -0.1824], [-0.1849, -0.1848, -0.2412], [-0.265, -0.2699, -0.3356], [-0.0518, -0.2151, -0.2118], [0.0232, -0.1352, -0.1267], [0.0398, 0.0365, 0.337], [-0.064, 0.1525, 0.4374], [0.0253, 0.3446, 0.3226], [0.2472, 0.0814, 0.2733], [0.4069, 0.2264, 0.1796], [0.3435, 0.2069, 0.0295], [0.207, -0.0582, 0.0682], [-0.0061, 0.1602, 0.0477], [-0.2108, 0.0966, -0.0528], [-0.3436, -0.0456, -0.2035], [-0.3671, -0.2825, -0.2999], [-0.2203, -0.3685, -0.347], [-0.27, -0.2241, -0.4344], [-0.0063, -0.3024, -0.2568], [0.1265, -0.1608, -0.1075]]}

C4 [C@H]: H18, N5, C6 anticlockwise seen from O3
C6=C7 E: C4 and C8 on opposite sides

**CO[C@H]1C(=O)NC(=O)[C@@H]1c1ccc(Cl)cc1**

{"atoms": ["C", "O", "C", "C", "O", "N", "C", "O", "C", "C", "C", "C", "C", "Cl", "C", "C", "H", "H", "H", "H", "H", "H", "H", "H", "H", "H"],
 "positions": [[0.3237, 0.0792, 0.0165], [0.2207, -0.0075, 0.0628], [0.1345, -0.0494, -0.0384], [0.1893, -0.165, -0.1226], [0.3007, -0.1784, -0.1664], [0.0842, -0.2528, -0.1415], [-0.0296, -0.2232, -0.0678], [-0.1329, -0.2844, -0.0737], [0.0048, -0.1048, 0.0214], [-0.1032, -0.0022, 0.0406], [-0.0967, 0.0819, 0.1518], [-0.1891, 0.1839, 0.1697], [-0.2892, 0.2015, 0.0751], [-0.4049, 0.3285, 0.0961], [-0.2981, 0.1187, -0.0359], [-0.205, 0.0169, -0.0526], [0.3882, 0.0288, -0.0552], [0.3811, 0.1081, 0.104], [0.28, 0.1684, -0.0293], [0.1116, 0.033, -0.1073], [0.091, -0.3348, -0.1998], [0.0319, -0.148, 0.1183], [-0.0177, 0.0679, 0.2244], [-0.1841, 0.2491, 0.2557], [-0.3772, 0.1336, -0.1078], [-0.2138, -0.0487, -0.1381]]}

**C=C(CO/C=C/C=O)c1ccc([N+](=O)[O-])cc1**

{"atoms": ["C", "C", "C", "O", "C", "C", "C", "O", "C", "C", "C", "C", "N", "O", "O", "C", "C", "H", "H", "H", "H", "H", "H", "H", "H", "H", "H", "H"],
 "positions": [[0.1473, 0.174, -0.1404], [0.0447, 0.0899, -0.1235], [-0.0917, 0.127, -0.1756], [-0.1982, 0.0901, -0.0879], [-0.2103, 0.1589, 0.0262], [-0.1359, 0.2615, 0.0708], [-0.1713, 0.3209, 0.1991], [-0.112, 0.4135, 0.2501], [0.0615, -0.0428, -0.0604], [-0.0135, -0.1528, -0.1031], [0.0052, -0.2779, -0.0464], [0.0984, -0.2915, 0.0552], [0.118, -0.4234, 0.1164], [0.1979, -0.4318, 0.2084], [0.0532, -0.5168, 0.0715], [0.1726, -0.1842, 0.1021], [0.1531, -0.06, 0.0437], [0.1322, 0.2718, -0.1841], [0.2481, 0.1467, -0.113], [-0.1135, 0.0731, -0.2677], [-0.096, 0.234, -0.1964], [-0.2935, 0.1216, 0.0846], [-0.0509, 0.302, 0.0182], [-0.2583, 0.2752, 0.2498], [-0.0866, -0.1414, -0.1818], [-0.0509, -0.364, -0.0793], [0.2427, -0.1987, 0.1827], [0.208, 0.0254, 0.0809]]}

C5=C6 E: O4 and C7 on opposite sides

**COC(=O)/C=C(/O)CC(C)C**

{"atoms": ["C", "O", "C", "O", "C", "C", "O", "C", "C", "C", "C", "H", "H", "H", "H", "H", "H", "H", "H", "H", "H", "H", "H", "H", "H"],
 "positions": [[-0.0085, -0.232, -0.3491], [0.0556, -0.1125, -0.3042], [0.0438, -0.0894, -0.1716], [-0.0171, -0.1639, -0.0979], [0.1136, 0.0336, -0.1358], [0.1281, 0.0772, -0.0092], [0.1962, 0.1911, 0.0183], [0.0741, 0.0135, 0.1144], [-0.0731, 0.0486, 0.1409], [-0.1223, -0.0299, 0.2616], [-0.093, 0.1982, 0.1614], [0.0134, -0.2385, -0.4551], [0.0309, -0.3184, -0.2964], [-0.1158, -0.2263, -0.3324], [0.1577, 0.089, -0.2175], [0.227, 0.2303, -0.064], [0.1351, 0.0473, 0.1984], [0.0829, -0.0946, 0.1052], [-0.1301, 0.0167, 0.0534], [-0.2271, -0.0081, 0.282], [-0.0647, -0.0036, 0.3505], [-0.1124, -0.1373, 0.2451], [-0.0361, 0.2329, 0.2479], [-0.0602, 0.2557, 0.0749], [-0.1981, 0.2206, 0.1791]]}

C5=C6 E: C3 and O7 on opposite sides